Computed bonds broken and formed (gas phase, 298.15 K, bond dissociation enthalpies in kJ/mol, ±2 kJ/mol)

O=CCc1ccc(F)cc1 + chlorine, ClCl -> hydrogen chloride, Cl + O=CCc1ccc(F)c(Cl)c1
Broken: H-C in O=CCc1ccc(F)cc1 482.4, Cl-Cl in chlorine, ClCl 242.0
Formed: H-Cl in hydrogen chloride, Cl 431.1, C-Cl in O=CCc1ccc(F)c(Cl)c1 404.1
ΔH = 724.4 - 835.2 = -110.8 kJ/mol